Conformers, computed (gas phase, atoms numbered as in the SMILES, hydrogens last, ±0.1 kcal/mol):

O=C(O)CONc1c[nH]nn1

| conformer | shape | ΔE (kcal/mol) |
| --- | --- | --- |
| 1 | O1-C2-O3-H12 -1°; O1-C2-C4-O5 -14°; C2-C4-O5-N6 -70°; C4-O5-N6-C7 138°; O5-N6-C7-C8 -60° | 0.00 |
| 2 | O1-C2-O3-H12 0°; O1-C2-C4-O5 1°; C2-C4-O5-N6 -69°; C4-O5-N6-C7 -147°; O5-N6-C7-C8 31° | 0.79 |
| 3 | O1-C2-O3-H12 174°; O1-C2-C4-O5 -174°; C2-C4-O5-N6 77°; C4-O5-N6-C7 -136°; O5-N6-C7-C8 -135°; hydrogen bond O3-H···N11 1.89 Å | 1.78 |
| 4 | O1-C2-O3-H12 1°; O1-C2-C4-O5 -176°; C2-C4-O5-N6 70°; C4-O5-N6-C7 140°; O5-N6-C7-C8 -35° | 1.96 |
| 5 | O1-C2-O3-H12 1°; O1-C2-C4-O5 -148°; C2-C4-O5-N6 -152°; C4-O5-N6-C7 124°; O5-N6-C7-C8 -25° | 4.21 |

O=C(O)COc1cc[nH]c1

| conformer | shape | ΔE (kcal/mol) |
| --- | --- | --- |
| 1 | O1-C2-O3-H11 -180°; O1-C2-C4-O5 180°; C2-C4-O5-C6 179°; C4-O5-C6-C7 -179° | 0.00 |
| 2 | O1-C2-O3-H11 -177°; O1-C2-C4-O5 162°; C2-C4-O5-C6 -79°; C4-O5-C6-C7 -173° | 0.12 |
| 3 | O1-C2-O3-H11 -2°; O1-C2-C4-O5 149°; C2-C4-O5-C6 -69°; C4-O5-C6-C7 179° | 0.56 |
| 4 | O1-C2-O3-H11 -180°; O1-C2-C4-O5 180°; C2-C4-O5-C6 179°; C4-O5-C6-C7 1° | 0.86 |
| 5 | O1-C2-O3-H11 178°; O1-C2-C4-O5 -166°; C2-C4-O5-C6 81°; C4-O5-C6-C7 -13° | 0.93 |

O=C(O)COc1conc1COc1ccccc1

| conformer | shape | ΔE (kcal/mol) |
| --- | --- | --- |
| 1 | O1-C2-O3-H19 0°; O1-C2-C4-O5 -1°; C2-C4-O5-C6 77°; C4-O5-C6-C7 -94°; N9-C10-C11-O12 120° | 0.00 |
| 2 | O1-C2-O3-H19 2°; O1-C2-C4-O5 178°; C2-C4-O5-C6 111°; C4-O5-C6-C7 120°; N9-C10-C11-O12 -125° | 0.69 |
| 3 | O1-C2-O3-H19 180°; O1-C2-C4-O5 -171°; C2-C4-O5-C6 -164°; C4-O5-C6-C7 -13°; N9-C10-C11-O12 139° | 1.04 |
| 4 | O1-C2-O3-H19 0°; O1-C2-C4-O5 -7°; C2-C4-O5-C6 81°; C4-O5-C6-C7 -71°; N9-C10-C11-O12 86° | 1.40 |
| 5 | O1-C2-O3-H19 1°; O1-C2-C4-O5 3°; C2-C4-O5-C6 77°; C4-O5-C6-C7 -6°; N9-C10-C11-O12 125° | 1.41 |

O=C(O)COc1nc(CCl)c(CCO)s1

| conformer | shape | ΔE (kcal/mol) |
| --- | --- | --- |
| 1 | O1-C2-O3-H16 0°; O1-C2-C4-O5 5°; C2-C4-O5-C6 72°; C4-O5-C6-N7 7°; N7-C8-C9-Cl10 85° | 0.00 |
| 2 | O1-C2-O3-H16 2°; O1-C2-C4-O5 -168°; C2-C4-O5-C6 71°; C4-O5-C6-N7 1°; N7-C8-C9-Cl10 89° | 0.97 |
| 3 | O1-C2-O3-H16 -1°; O1-C2-C4-O5 10°; C2-C4-O5-C6 72°; C4-O5-C6-N7 7°; N7-C8-C9-Cl10 -88° | 1.14 |
| 4 | O1-C2-O3-H16 0°; O1-C2-C4-O5 -9°; C2-C4-O5-C6 -71°; C4-O5-C6-N7 -7°; N7-C8-C9-Cl10 86° | 1.42 |
| 5 | O1-C2-O3-H16 -4°; O1-C2-C4-O5 165°; C2-C4-O5-C6 -68°; C4-O5-C6-N7 0°; N7-C8-C9-Cl10 92° | 1.48 |

O=C(O)COc1nc(S(=O)(=O)c2ccccc2)nn1CO

| conformer | shape | ΔE (kcal/mol) |
| --- | --- | --- |
| 1 | O1-C2-O3-H22 0°; O1-C2-C4-O5 0°; C2-C4-O5-C6 78°; C4-O5-C6-N7 37°; N7-C8-S9-O10 173°; hydrogen bond O21-H···O1 2.05 Å | 0.00 |
| 2 | O1-C2-O3-H22 0°; O1-C2-C4-O5 -5°; C2-C4-O5-C6 -71°; C4-O5-C6-N7 -11°; N7-C8-S9-O10 -176° | 0.62 |
| 3 | O1-C2-O3-H22 4°; O1-C2-C4-O5 -162°; C2-C4-O5-C6 64°; C4-O5-C6-N7 4°; N7-C8-S9-O10 -173° | 1.52 |
| 4 | O1-C2-O3-H22 1°; O1-C2-C4-O5 -3°; C2-C4-O5-C6 -72°; C4-O5-C6-N7 -16°; N7-C8-S9-O10 -67° | 2.60 |
| 5 | O1-C2-O3-H22 4°; O1-C2-C4-O5 -173°; C2-C4-O5-C6 70°; C4-O5-C6-N7 7°; N7-C8-S9-O10 -44° | 3.15 |

O=C(O)CS[C@@H](/C=N/O)S(=O)(=O)c1nnon1

| conformer | shape | ΔE (kcal/mol) |
| --- | --- | --- |
| 1 | O1-C2-O3-H18 1°; O1-C2-C4-S5 6°; C2-C4-S5-C6 -55°; C4-S5-C6-C7 174°; S5-C6-C7-N8 12° | 0.00 |
| 2 | O1-C2-O3-H18 -1°; O1-C2-C4-S5 -14°; C2-C4-S5-C6 72°; C4-S5-C6-C7 88°; S5-C6-C7-N8 -111° | 1.52 |
| 3 | O1-C2-O3-H18 0°; O1-C2-C4-S5 0°; C2-C4-S5-C6 83°; C4-S5-C6-C7 -50°; S5-C6-C7-N8 102° | 2.09 |
| 4 | O1-C2-O3-H18 1°; O1-C2-C4-S5 20°; C2-C4-S5-C6 -66°; C4-S5-C6-C7 149°; S5-C6-C7-N8 126° | 2.69 |
| 5 | O1-C2-O3-H18 -1°; O1-C2-C4-S5 -6°; C2-C4-S5-C6 85°; C4-S5-C6-C7 -48°; S5-C6-C7-N8 111° | 2.71 |